Enthalpies of isomers, calculated (isolated molecules, 298.15 K, ±1.1 kJ/mol)

**C12H16O**

| isomer | ΔH relative to the lowest isomer listed (kJ/mol) |
| --- | --- |
| O[C@H]1CC[C@H](Cc2ccccc2)C1 | 0.0 |
| O[C@H]1CC[C@@H](Cc2ccccc2)C1 | 0.7 |

**C15H18N2O2S2**

| isomer | ΔH relative to the lowest isomer listed (kJ/mol) |
| --- | --- |
| CN(c1ccsc1)[C@H]1N[C@@H](S(C)(=O)=O)Cc2ccccc21 | 0.0 |
| CN(c1ccsc1)[C@H]1N[C@H](S(C)(=O)=O)Cc2ccccc21 | 0.4 |